**Calculated conformers (isolated molecules, atoms numbered as in the SMILES, hydrogens last, ±0.1 kcal/mol)**

CC(C)(C)[C@@H]1CC[C@H]([N+](=O)[O-])C1

conformer,shape,ΔE (kcal/mol)
1,C1-C2-C5-C6 -63°; C7-C8-N9-O10 129°,0.00
2,C1-C2-C5-C6 -177°; C7-C8-N9-O10 122°,0.64

CC(C)(C)[C@@H]1CC[C@@H]([Si](C)(C)C)C1

conformer,shape,ΔE (kcal/mol)
1,C1-C2-C5-C6 -63°; C7-C8-Si9-C10 63°,0.00
2,C1-C2-C5-C6 -61°; C7-C8-Si9-C10 175°,1.50
3,C1-C2-C5-C6 -177°; C7-C8-Si9-C10 179°,2.62

CC(C)(C)[C@@H]1CC[C@@H](c2ccc(Cl)cc2)C1

conformer,shape,ΔE (kcal/mol)
1,C1-C2-C5-C6 64°; C7-C8-C9-C10 -121°,0.00
2,C1-C2-C5-C6 -64°; C7-C8-C9-C10 63°,0.30
3,C1-C2-C5-C6 64°; C7-C8-C9-C10 -166°,0.72
4,C1-C2-C5-C6 176°; C7-C8-C9-C10 108°,0.79
5,C1-C2-C5-C6 -57°; C7-C8-C9-C10 -23°,0.81

CC(C)(C)[C@@H]1CC[C@H](c2ccc(Cl)cc2)C1

conformer,shape,ΔE (kcal/mol)
1,C1-C2-C5-C6 -173°; C7-C8-C9-C10 123°,0.00
2,C1-C2-C5-C6 58°; C7-C8-C9-C10 -52°,0.32

CC(C)[C@@H]1CC[C@@H](Br)C1

conformer,shape,ΔE (kcal/mol)
1,C1-C2-C4-C5 -63°,0.00
2,C1-C2-C4-C5 -176°,0.91
3,C1-C2-C4-C5 -70°,1.05

CC(C)[C@@H]1CC[C@H](Br)C1

conformer,shape,ΔE (kcal/mol)
1,C1-C2-C4-C5 -54°,0.00
2,C1-C2-C4-C5 57°,0.99
3,C1-C2-C4-C5 -172°,1.01
4,C1-C2-C4-C5 62°,1.44
5,C1-C2-C4-C5 -63°,2.26